**Proton affinities (calculated, isolated molecules, 298.15 K, ±0.02 eV)**

COC(C)(CCO)OC:

ion formed: atom | proton affinity (eV)
COC(C)(CCO)[OH+]C: O | 9.275

COC(C)(CF)OC:

COC(C)(CF)[OH+]C: O | 8.639

COC(C)(CN)OC:

COC(C)(C[NH3+])OC: N | 9.831

COC(C)(CO)OC:

COC(C)(CO)[OH+]C: O | 8.851
COC(C)(C[OH2+])OC: O | 8.571

COC(C)(N)OC:

COC(C)([NH3+])OC: N | 9.500

COC(C)(OC)C(=O)O:

COC(C)(OC)C(O)=[OH+]: O | 8.594
COC(C)([OH+]C)C(=O)O: O | 8.504
COC(C)(OC)C(=O)[OH2+]: O | 7.791

COC(C)(OC)C(C)=O:

COC(C)([OH+]C)C(C)=O: O | 8.802
COC(C)(OC)C(C)=[OH+]: O | 8.800

COC(C)(OC)N(C)C:

COC(C)(OC)[NH+](C)C: N | 10.022